# Conformers, computed (isolated molecules, atoms numbered as in the SMILES, hydrogens last, from a machine-learned potential, ±0.4 kJ/mol)

## O=C[C@@]1(SC[C@]2([N+](=O)[O-])C[C@@H](O)CCS2)CCCSC1

{"conformer": "1", "shape": "O1-C2-C3-S4 -90°; C2-C3-S4-C5 -84°; C3-S4-C5-C6 95°; S4-C5-C6-N7 -78°; C5-C6-N7-O8 139°; C2 on C3 axial; S4 on C3 equatorial; C5 on C6 equatorial; N7 on C6 axial; O12 on C11 axial; hydrogen bond O12-H···O8 2.21 Å", "energy_above_the_lowest_kj_per_mol": 0.00}
{"conformer": "2", "shape": "O1-C2-C3-S4 -99°; C2-C3-S4-C5 59°; C3-S4-C5-C6 140°; S4-C5-C6-N7 -70°; C5-C6-N7-O8 -37°; hydrogen bond O12-H···O9 2.29 Å", "energy_above_the_lowest_kj_per_mol": 1.66}
{"conformer": "3", "shape": "O1-C2-C3-S4 96°; C2-C3-S4-C5 -58°; C3-S4-C5-C6 -124°; S4-C5-C6-N7 -62°; C5-C6-N7-O8 173°; hydrogen bond O12-H···O8 2.07 Å", "energy_above_the_lowest_kj_per_mol": 1.95}
{"conformer": "4", "shape": "O1-C2-C3-S4 -99°; C2-C3-S4-C5 59°; C3-S4-C5-C6 138°; S4-C5-C6-N7 -59°; C5-C6-N7-O8 -57°", "energy_above_the_lowest_kj_per_mol": 2.60}
{"conformer": "5", "shape": "O1-C2-C3-S4 108°; C2-C3-S4-C5 -62°; C3-S4-C5-C6 -133°; S4-C5-C6-N7 -180°; C5-C6-N7-O8 -179°; C2 on C3 equatorial; S4 on C3 axial; C5 on C6 axial; N7 on C6 equatorial; O12 on C11 equatorial", "energy_above_the_lowest_kj_per_mol": 11.25}

## O=C[C@@]1(SC[C@]2([N+](=O)[O-])C[C@H](O)CCS2)CCCSC1

{"conformer": "1", "shape": "O1-C2-C3-S4 -99°; C2-C3-S4-C5 59°; C3-S4-C5-C6 138°; S4-C5-C6-N7 -61°; C5-C6-N7-O8 126°; C2 on C3 axial; S4 on C3 equatorial; C5 on C6 equatorial; N7 on C6 axial; O12 on C11 equatorial", "energy_above_the_lowest_kj_per_mol": 0.00}
{"conformer": "2", "shape": "O1-C2-C3-S4 -102°; C2-C3-S4-C5 83°; C3-S4-C5-C6 -86°; S4-C5-C6-N7 96°; C5-C6-N7-O8 -154°; C2 on C3 axial; S4 on C3 equatorial; C5 on C6 equatorial; N7 on C6 axial; O12 on C11 equatorial", "energy_above_the_lowest_kj_per_mol": 19.07}
{"conformer": "3", "shape": "O1-C2-C3-S4 -97°; C2-C3-S4-C5 -166°; C3-S4-C5-C6 -149°; S4-C5-C6-N7 -178°; C5-C6-N7-O8 140°; C2 on C3 axial; S4 on C3 equatorial; C5 on C6 equatorial; N7 on C6 axial; O12 on C11 equatorial", "energy_above_the_lowest_kj_per_mol": 20.98}
{"conformer": "4", "shape": "O1-C2-C3-S4 91°; C2-C3-S4-C5 178°; C3-S4-C5-C6 -141°; S4-C5-C6-N7 65°; C5-C6-N7-O8 -137°; C2 on C3 axial; S4 on C3 equatorial; C5 on C6 equatorial; N7 on C6 axial; O12 on C11 equatorial", "energy_above_the_lowest_kj_per_mol": 25.89}
{"conformer": "5", "shape": "O1-C2-C3-S4 -99°; C2-C3-S4-C5 59°; C3-S4-C5-C6 -124°; S4-C5-C6-N7 -60°; C5-C6-N7-O8 -67°", "energy_above_the_lowest_kj_per_mol": 26.23}

## C#CCC(=O)[C@@H]1[C@@H](C#C)C[C@@H](C)CN1CN

{"conformer": "1", "shape": "C2-C3-C4-O5 -18°; C3-C4-C6-C7 52°; C13-N14-C15-N16 67°; N14-C15-N16-H33 -152°; C4 on C6 equatorial; C8 on C7 equatorial; C12 on C11 equatorial; C15 on N14 equatorial", "energy_above_the_lowest_kj_per_mol": 0.00}
{"conformer": "2", "shape": "C2-C3-C4-O5 -129°; C3-C4-C6-C7 41°; C13-N14-C15-N16 69°; N14-C15-N16-H33 65°; C4 on C6 equatorial; C8 on C7 equatorial; C12 on C11 equatorial; C15 on N14 equatorial", "energy_above_the_lowest_kj_per_mol": 3.37}
{"conformer": "3", "shape": "C2-C3-C4-O5 79°; C3-C4-C6-C7 65°; C13-N14-C15-N16 -165°; N14-C15-N16-H33 -154°; C4 on C6 equatorial; C8 on C7 equatorial; C12 on C11 equatorial; C15 on N14 equatorial", "energy_above_the_lowest_kj_per_mol": 6.68}
{"conformer": "4", "shape": "C2-C3-C4-O5 81°; C3-C4-C6-C7 65°; C13-N14-C15-N16 -162°; N14-C15-N16-H33 -77°; C4 on C6 equatorial; C8 on C7 equatorial; C12 on C11 equatorial; C15 on N14 equatorial", "energy_above_the_lowest_kj_per_mol": 9.91}
{"conformer": "5", "shape": "C2-C3-C4-O5 -3°; C3-C4-C6-C7 -111°; C13-N14-C15-N16 63°; N14-C15-N16-H33 62°; C4 on C6 equatorial; C8 on C7 equatorial; C12 on C11 equatorial; C15 on N14 equatorial", "energy_above_the_lowest_kj_per_mol": 10.10}

## C#CCC(=O)[C@@H]1[C@@H](C#C)C[C@H](C)CN1CN

{"conformer": "1", "shape": "C2-C3-C4-O5 -133°; C3-C4-C6-C7 171°; C13-N14-C15-N16 59°; N14-C15-N16-H33 53°; C4 on C6 axial; C8 on C7 axial; C12 on C11 equatorial; C15 on N14 axial", "energy_above_the_lowest_kj_per_mol": 0.00}
{"conformer": "2", "shape": "C2-C3-C4-O5 84°; C3-C4-C6-C7 176°; C13-N14-C15-N16 -161°; N14-C15-N16-H33 77°; C4 on C6 axial; C8 on C7 axial; C12 on C11 equatorial; C15 on N14 axial", "energy_above_the_lowest_kj_per_mol": 1.94}
{"conformer": "3", "shape": "C2-C3-C4-O5 80°; C3-C4-C6-C7 175°; C13-N14-C15-N16 -174°; N14-C15-N16-H33 47°; C4 on C6 axial; C8 on C7 axial; C12 on C11 equatorial; C15 on N14 axial", "energy_above_the_lowest_kj_per_mol": 4.69}
{"conformer": "4", "shape": "C2-C3-C4-O5 84°; C3-C4-C6-C7 176°; C13-N14-C15-N16 -69°; N14-C15-N16-H33 173°; C4 on C6 axial; C8 on C7 axial; C12 on C11 equatorial; C15 on N14 axial", "energy_above_the_lowest_kj_per_mol": 6.14}
{"conformer": "5", "shape": "C2-C3-C4-O5 85°; C3-C4-C6-C7 175°; C13-N14-C15-N16 52°; N14-C15-N16-H33 -167°; C4 on C6 axial; C8 on C7 axial; C12 on C11 equatorial; C15 on N14 axial", "energy_above_the_lowest_kj_per_mol": 8.67}

## C#CCC(=O)[C@@H]1[C@H](C#C)C[C@@H](C)CN1CN

{"conformer": "1", "shape": "C2-C3-C4-O5 -46°; C3-C4-C6-C7 81°; C13-N14-C15-N16 67°; N14-C15-N16-H33 67°; C4 on C6 equatorial; C8 on C7 axial; C12 on C11 equatorial; C15 on N14 equatorial", "energy_above_the_lowest_kj_per_mol": 0.00}
{"conformer": "2", "shape": "C2-C3-C4-O5 148°; C3-C4-C6-C7 -59°; C13-N14-C15-N16 69°; N14-C15-N16-H33 148°; C4 on C6 equatorial; C8 on C7 axial; C12 on C11 equatorial; C15 on N14 equatorial", "energy_above_the_lowest_kj_per_mol": 3.50}
{"conformer": "3", "shape": "C2-C3-C4-O5 33°; C3-C4-C6-C7 94°; C13-N14-C15-N16 -75°; N14-C15-N16-H33 -49°; C4 on C6 equatorial; C8 on C7 axial; C12 on C11 equatorial; C15 on N14 equatorial", "energy_above_the_lowest_kj_per_mol": 3.90}
{"conformer": "4", "shape": "C2-C3-C4-O5 47°; C3-C4-C6-C7 86°; C13-N14-C15-N16 67°; N14-C15-N16-H33 65°; C4 on C6 equatorial; C8 on C7 axial; C12 on C11 equatorial; C15 on N14 equatorial", "energy_above_the_lowest_kj_per_mol": 4.73}
{"conformer": "5", "shape": "C2-C3-C4-O5 111°; C3-C4-C6-C7 -81°; C13-N14-C15-N16 68°; N14-C15-N16-H33 -56°; C4 on C6 equatorial; C8 on C7 axial; C12 on C11 equatorial; C15 on N14 equatorial", "energy_above_the_lowest_kj_per_mol": 5.12}

## C#CCC(=O)[C@@H]1[C@H](C#C)C[C@H](C)CN1CN

{"conformer": "1", "shape": "C2-C3-C4-O5 153°; C3-C4-C6-C7 -115°; C13-N14-C15-N16 -71°; N14-C15-N16-H33 84°; C4 on C6 axial; C8 on C7 equatorial; C12 on C11 equatorial; C15 on N14 equatorial", "energy_above_the_lowest_kj_per_mol": 0.00}
{"conformer": "2", "shape": "C2-C3-C4-O5 132°; C3-C4-C6-C7 -112°; C13-N14-C15-N16 -157°; N14-C15-N16-H33 -73°; C4 on C6 axial; C8 on C7 equatorial; C12 on C11 equatorial; C15 on N14 axial", "energy_above_the_lowest_kj_per_mol": 12.33}
{"conformer": "3", "shape": "C2-C3-C4-O5 -85°; C3-C4-C6-C7 12°; C13-N14-C15-N16 68°; N14-C15-N16-H33 72°; C4 on C6 axial; C8 on C7 equatorial; C12 on C11 equatorial; C15 on N14 equatorial", "energy_above_the_lowest_kj_per_mol": 20.23}
{"conformer": "4", "shape": "C2-C3-C4-O5 -12°; C3-C4-C6-C7 69°; C13-N14-C15-N16 -72°; N14-C15-N16-H33 68°", "energy_above_the_lowest_kj_per_mol": 27.92}
{"conformer": "5", "shape": "C2-C3-C4-O5 0°; C3-C4-C6-C7 67°; C13-N14-C15-N16 76°; N14-C15-N16-H33 158°", "energy_above_the_lowest_kj_per_mol": 32.92}